**Conformers (calculated, gas phase, atoms numbered as in the SMILES, hydrogens last, ±0.4 kJ/mol)**

**C=C[C@@H](CC)OC/C=C\CCO**

conformer: shape, ΔE (kJ/mol)
- 1: C1-C2-C3-C4 -108°; C2-C3-C4-C5 66°; C2-C3-O6-C7 81°; C3-O6-C7-C8 -179°; O6-C7-C8-C9 -94°; hydrogen bond O12-H···O6 1.96 Å, 0.00
- 2: C1-C2-C3-C4 113°; C2-C3-C4-C5 62°; C2-C3-O6-C7 60°; C3-O6-C7-C8 64°; O6-C7-C8-C9 75°; hydrogen bond O12-H···O6 1.94 Å, 3.99
- 3: C1-C2-C3-C4 -3°; C2-C3-C4-C5 -77°; C2-C3-O6-C7 154°; C3-O6-C7-C8 -174°; O6-C7-C8-C9 -98°; hydrogen bond O12-H···O6 2.03 Å, 10.87
- 4: C1-C2-C3-C4 120°; C2-C3-C4-C5 -176°; C2-C3-O6-C7 70°; C3-O6-C7-C8 176°; O6-C7-C8-C9 129°, 14.35
- 5: C1-C2-C3-C4 119°; C2-C3-C4-C5 -177°; C2-C3-O6-C7 71°; C3-O6-C7-C8 180°; O6-C7-C8-C9 -125°, 14.97

**C=C[C@@H](CC)OC/C=C/O**

- 1: C1-C2-C3-C4 118°; C2-C3-C4-C5 -176°; C2-C3-O6-C7 71°; C3-O6-C7-C8 176°; O6-C7-C8-C9 116°, 0.00
- 2: C1-C2-C3-C4 119°; C2-C3-C4-C5 -64°; C2-C3-O6-C7 68°; C3-O6-C7-C8 175°; O6-C7-C8-C9 117°, 0.74
- 3: C1-C2-C3-C4 118°; C2-C3-C4-C5 -176°; C2-C3-O6-C7 72°; C3-O6-C7-C8 -179°; O6-C7-C8-C9 1°, 3.66
- 4: C1-C2-C3-C4 117°; C2-C3-C4-C5 -65°; C2-C3-O6-C7 68°; C3-O6-C7-C8 177°; O6-C7-C8-C9 -1°, 4.44
- 5: C1-C2-C3-C4 120°; C2-C3-C4-C5 -177°; C2-C3-O6-C7 72°; C3-O6-C7-C8 177°; O6-C7-C8-C9 116°, 5.57

**C=C[C@@H](CC)OC/C=C\O**

- 1: C1-C2-C3-C4 119°; C2-C3-C4-C5 -177°; C2-C3-O6-C7 72°; C3-O6-C7-C8 -178°; O6-C7-C8-C9 7°; hydrogen bond O10-H···O6 1.83 Å, 0.00
- 2: C1-C2-C3-C4 -109°; C2-C3-C4-C5 -174°; C2-C3-O6-C7 81°; C3-O6-C7-C8 -170°; O6-C7-C8-C9 7°; hydrogen bond O10-H···O6 1.82 Å, 0.61
- 3: C1-C2-C3-C4 113°; C2-C3-C4-C5 59°; C2-C3-O6-C7 71°; C3-O6-C7-C8 -176°; O6-C7-C8-C9 6°; hydrogen bond O10-H···O6 1.83 Å, 3.67
- 4: C1-C2-C3-C4 114°; C2-C3-C4-C5 -69°; C2-C3-O6-C7 154°; C3-O6-C7-C8 176°; O6-C7-C8-C9 -2°; hydrogen bond O10-H···O6 1.83 Å, 8.66
- 5: C1-C2-C3-C4 5°; C2-C3-C4-C5 179°; C2-C3-O6-C7 -67°; C3-O6-C7-C8 171°; O6-C7-C8-C9 -1°; hydrogen bond O10-H···O6 1.82 Å, 9.37

**C=C[C@@H](CC)OC/C=C/S**

- 1: C1-C2-C3-C4 119°; C2-C3-C4-C5 -176°; C2-C3-O6-C7 68°; C3-O6-C7-C8 68°; O6-C7-C8-C9 -120°, 0.00
- 2: C1-C2-C3-C4 119°; C2-C3-C4-C5 -178°; C2-C3-O6-C7 72°; C3-O6-C7-C8 180°; O6-C7-C8-C9 2°, 3.25
- 3: C1-C2-C3-C4 119°; C2-C3-C4-C5 -176°; C2-C3-O6-C7 70°; C3-O6-C7-C8 175°; O6-C7-C8-C9 120°, 3.81
- 4: C1-C2-C3-C4 119°; C2-C3-C4-C5 -64°; C2-C3-O6-C7 72°; C3-O6-C7-C8 -178°; O6-C7-C8-C9 2°, 4.10
- 5: C1-C2-C3-C4 119°; C2-C3-C4-C5 -177°; C2-C3-O6-C7 72°; C3-O6-C7-C8 -178°; O6-C7-C8-C9 2°, 4.12

**C=C[C@@H](CC)OC/C=C\S**

- 1: C1-C2-C3-C4 119°; C2-C3-C4-C5 -67°; C2-C3-O6-C7 64°; C3-O6-C7-C8 60°; O6-C7-C8-C9 52°, 0.00
- 2: C1-C2-C3-C4 113°; C2-C3-C4-C5 -177°; C2-C3-O6-C7 74°; C3-O6-C7-C8 73°; O6-C7-C8-C9 -117°, 1.76
- 3: C1-C2-C3-C4 123°; C2-C3-C4-C5 -64°; C2-C3-O6-C7 77°; C3-O6-C7-C8 76°; O6-C7-C8-C9 -125°, 1.95
- 4: C1-C2-C3-C4 120°; C2-C3-C4-C5 -176°; C2-C3-O6-C7 71°; C3-O6-C7-C8 179°; O6-C7-C8-C9 145°, 4.60
- 5: C1-C2-C3-C4 114°; C2-C3-C4-C5 -176°; C2-C3-O6-C7 65°; C3-O6-C7-C8 -85°; O6-C7-C8-C9 -57°, 5.78

**C=C[C@@H](CC)OC/C=C/S(C)(=O)=O**

- 1: C1-C2-C3-C4 120°; C2-C3-C4-C5 -177°; C2-C3-O6-C7 73°; C3-O6-C7-C8 -176°; O6-C7-C8-C9 6°, 0.00
- 2: C1-C2-C3-C4 114°; C2-C3-C4-C5 60°; C2-C3-O6-C7 69°; C3-O6-C7-C8 -179°; O6-C7-C8-C9 4°, 3.12
- 3: C1-C2-C3-C4 121°; C2-C3-C4-C5 -64°; C2-C3-O6-C7 73°; C3-O6-C7-C8 84°; O6-C7-C8-C9 7°, 3.50
- 4: C1-C2-C3-C4 110°; C2-C3-C4-C5 -70°; C2-C3-O6-C7 153°; C3-O6-C7-C8 175°; O6-C7-C8-C9 -4°, 8.83
- 5: C1-C2-C3-C4 -121°; C2-C3-C4-C5 -66°; C2-C3-O6-C7 148°; C3-O6-C7-C8 -82°; O6-C7-C8-C9 -6°, 9.02